# Heats of reaction (calculated, gas phase, 298.15 K, ±0.7 kcal/mol)

| reaction | type | heat of reaction (kcal/mol) | ΔG (kcal/mol) |
| --- | --- | --- | --- |
| CC(C)c1ccccc1C=O + nitric acid (O[N+](=O)[O-]) = CC(C)c1cc([N+](=O)[O-])ccc1C=O + water (O) | nitration of the aromatic ring with nitric acid | -29.4 | -28.0 |
| CC(C)c1ccccc1C=O + hydrogen ([H][H]) = CC(C)c1ccccc1CO | hydrogenation of the C=O bond | -14.9 | -6.6 |
| CC(C)c1ccccc1C=O + methane (C) = propane (CCC) + Cc1ccccc1C=O | exchange of groups with methane | 2.4 | 0.3 |
| CC(C)c1ccccc1C=O + chlorine (ClCl) = CC(C)c1cccc(Cl)c1C=O + hydrogen chloride (Cl) | chlorination of the aromatic ring | -26.3 | -25.7 |
| CC(C)c1ccccc1CN + chlorine (ClCl) = CC(C)c1ccccc1C(N)Cl + hydrogen chloride (Cl) | chlorination of a saturated carbon | -33.4 | -32.6 |
| CC(C)c1ccccc1CN + methane (C) = propane (CCC) + Cc1ccccc1CN | exchange of groups with methane | 2.8 | 0.7 |
| CC(C)c1ccccc1CN + chlorine (ClCl) = CC(C)(Cl)c1ccccc1CN + hydrogen chloride (Cl) | chlorination of a saturated carbon | -28.5 | -26.8 |
| CC(C)c1ccccc1CN + chlorine (ClCl) = CC(C)c1cc(Cl)ccc1CN + hydrogen chloride (Cl) | chlorination of the aromatic ring | -30.0 | -29.5 |
| CC(C)c1ccccc1F + methane (C) = ethane (CC) + CCc1ccccc1F | exchange of groups with methane | 3.1 | 1.8 |
| CC(C)c1ccccc1F + nitric acid (O[N+](=O)[O-]) = CC(C)c1c(F)cccc1[N+](=O)[O-] + water (O) | nitration of the aromatic ring with nitric acid | -25.8 | -24.4 |
| CC(C)c1ccccc1F + chlorine (ClCl) = CC(C)c1cccc(Cl)c1F + hydrogen chloride (Cl) | chlorination of the aromatic ring | -26.9 | -26.5 |
| CC(C)c1ccccc1F + chlorine (ClCl) = CC(CCl)c1ccccc1F + hydrogen chloride (Cl) | chlorination of a saturated carbon | -28.9 | -28.2 |
| CC(C)c1ccccc1N(C)C + nitric acid (O[N+](=O)[O-]) = CC(C)c1cccc([N+](=O)[O-])c1N(C)C + water (O) | nitration of the aromatic ring with nitric acid | -26.3 | -25.0 |
| CC(C)c1ccccc1N(C)C + nitric acid (O[N+](=O)[O-]) = CC(C)c1ccc([N+](=O)[O-])cc1N(C)C + water (O) | nitration of the aromatic ring with nitric acid | -32.0 | -30.5 |
| CC(C)c1ccccc1N(C)C + methane (C) = ethane (CC) + CCc1ccccc1N(C)C | exchange of groups with methane | 3.5 | 2.2 |
| CC(C)c1ccccc1N(C)C + chlorine (ClCl) = CC(C)c1ccc(Cl)cc1N(C)C + hydrogen chloride (Cl) | chlorination of the aromatic ring | -30.0 | -29.5 |
| CC(C)c1ccccc1O + nitric acid (O[N+](=O)[O-]) = CC(C)c1cc([N+](=O)[O-])ccc1O + water (O) | nitration of the aromatic ring with nitric acid | -32.0 | -30.6 |
| CC(C)c1ccccc1O + methane (C) = ethane (CC) + CCc1ccccc1O | exchange of groups with methane | 2.8 | 1.8 |
| CC(C)c1ccccc1O + methane (C) = propane (CCC) + Cc1ccccc1O | exchange of groups with methane | 2.6 | 0.6 |
| CC(C)c1ccccc1O + nitric acid (O[N+](=O)[O-]) = CC(C)c1ccc([N+](=O)[O-])cc1O + water (O) | nitration of the aromatic ring with nitric acid | -31.2 | -29.8 |
| CC(C)c1ccccc1S + chlorine (ClCl) = CC(CCl)c1ccccc1S + hydrogen chloride (Cl) | chlorination of a saturated carbon | -29.8 | -29.1 |
| CC(C)c1ccccc1S + methane (C) = propane (CCC) + Cc1ccccc1S | exchange of groups with methane | 2.5 | 0.5 |
| CC(C)c1ccccc1S + nitric acid (O[N+](=O)[O-]) = CC(C)c1ccc([N+](=O)[O-])cc1S + water (O) | nitration of the aromatic ring with nitric acid | -30.4 | -29.0 |
| CC(C)c1ccccc1S + chlorine (ClCl) = CC(C)(Cl)c1ccccc1S + hydrogen chloride (Cl) | chlorination of a saturated carbon | -28.8 | -27.1 |